## Geometry, computed (gas phase, Å, at the energy minimum)

26
C6H13N3O4
H 0.0963 -1.7679 3.3175
H -0.4842 2.1525 -1.5506
C -0.6996 -2.1300 1.5996
O -0.8393 -0.5241 -2.4697
H 1.2089 3.9633 -1.7672
O 0.4071 -2.1346 2.4852
H -1.2299 1.1134 1.0218
H 0.1885 2.5808 0.0329
H 1.5803 -1.3162 0.3666
H 0.9873 -1.7213 -1.2612
N -0.2467 -2.4362 0.2682
H 1.7491 2.4933 -2.5908
O 0.8983 0.8114 -0.7870
O -2.3026 0.0181 -0.9698
N -1.1607 -0.2268 -1.3362
C 1.5217 2.9308 -1.6216
C -0.0101 -0.1064 -0.2990
H -2.2517 -0.9178 1.2004
N -1.3597 -0.8490 1.6729
H 2.4244 2.9224 -1.0144
H 0.1567 -3.3620 0.2388
C 0.6888 -1.4500 -0.2521
H -1.4217 -2.8947 1.8894
C 0.4245 2.1516 -0.9425
H 0.2672 0.4639 1.6997
C -0.5931 0.2353 1.0693

Structure: CCO[C@@]1([N+](=O)[O-])CN[C@@H](O)NC1

22
C10H10O2
C -2.0316 -0.7741 0.1123
H 2.4485 2.8092 -2.2614
C 0.2218 0.3737 -1.4835
H 0.5761 -1.5494 2.0210
H 0.4734 -2.0478 0.3262
O -2.7421 -0.1776 -0.6402
C -1.3135 -2.4913 1.4547
H 2.2798 3.1831 0.1818
H -1.6832 -2.3442 2.4703
H -1.0232 0.2387 1.6527
C -0.0886 -1.6377 1.1655
C 0.8698 1.5959 0.4795
O -2.3181 -2.0309 0.5360
H -1.1693 -3.5518 1.2748
C 1.8031 2.1859 -1.6592
H 0.7927 1.7656 1.5461
C 1.0566 1.1738 -2.2537
C -0.7273 -0.3111 0.7535
H 1.1164 1.0116 -3.3202
H -0.3708 -0.3956 -1.9596
C 0.1217 0.5778 -0.1076
C 1.7078 2.3962 -0.2889

Structure: O=C1OCC[C@H]1c1ccccc1

26
C11H13NS
C 1.1807 -0.0760 1.3544
C 1.3758 1.2970 1.2892
C -0.6919 4.0734 -1.3370
H 0.2350 -2.2715 2.6502
H -0.8592 4.4442 -0.3284
H -3.3235 -1.2435 -2.3502
H 0.3617 4.1440 -1.5971
C -1.5928 -0.4554 -1.1109
H 1.6250 -2.8679 1.7134
H 0.8332 3.1487 0.3722
N -0.0036 -2.0794 0.5830
C -0.3072 1.4951 -0.4132
C 0.5299 -2.7777 1.7340
S -1.3098 2.3989 -1.5394
C -2.5125 -0.8743 -1.7732
C -0.5322 0.1060 -0.3400
H -0.0858 -2.2761 -1.5093
H 1.7755 -0.6640 2.0354
C 0.2880 -2.8111 -0.6440
C 0.2369 -0.6959 0.5321
H 1.3682 -2.9696 -0.7624
H 2.1151 1.7586 1.9291
H -1.2693 4.6754 -2.0348
H 0.1124 -3.7829 1.7445
C 0.6533 2.0863 0.4062
H -0.2028 -3.7824 -0.6039

Structure: C#Cc1c(SC)cccc1N(C)C

25
C11H11N3
H -2.6501 -2.4232 2.7781
C 0.6254 -0.4066 2.5876
N 0.0663 0.3639 0.3776
C -0.4904 1.0880 -3.1962
H -1.5425 0.8634 -3.3197
H -2.1282 -1.1540 0.7497
N 0.1287 1.6665 -4.2201
C 2.0757 1.6455 -2.8529
N 1.4503 1.0596 -1.8291
H 1.9459 2.4154 -4.8593
C -0.5652 0.0779 -0.8835
C 0.1610 0.7762 -2.0011
H 1.0495 0.5622 0.2674
H 1.0144 -1.1210 4.5597
C -1.4333 -1.1392 1.5766
H 3.1226 1.8816 -2.7185
H -1.6056 0.4102 -0.8788
H 1.5441 0.1630 2.5293
C 0.3223 -1.1280 3.7293
C -0.8608 -1.8604 3.8132
C -0.2497 -0.4014 1.4927
H -0.5786 -1.0009 -1.0993
H -1.0951 -2.4236 4.7044
C 1.4230 1.9431 -4.0393
C -1.7297 -1.8579 2.7321

Structure: c1ccc(NCc2cnccn2)cc1